Reaction enthalpies from bond strengths (computed, isolated molecules, 298.15 K, bond dissociation enthalpies in kJ/mol, machine-learned potential, ±1.9 kJ/mol)

BCCCO + CCl (chloromethane) -> BCC + OCCCl; broken C-C in BCCCO 337, C-Cl in CCl (chloromethane) 350; formed C-C in BCC 335, C-Cl in OCCCl 360; ΔH 687 - 695 = -8 kJ/mol

c1coc(C2CN2)c1 + Br (hydrogen bromide) -> BrC1CN1 + c1ccoc1 (furan); broken C-C in c1coc(C2CN2)c1 497, Br-H in Br (hydrogen bromide) 365; formed C-Br in BrC1CN1 314, C-H in c1ccoc1 (furan) 502; ΔH 862 - 816 = 46 kJ/mol

N#Cc1ccc(S)cc1 + N (ammonia) -> N#Cc1ccc(S)cc1N + [H][H] (hydrogen); broken C-H in N#Cc1ccc(S)cc1 479, N-H in N (ammonia) 449; formed C-N in N#Cc1ccc(S)cc1N 455, H-H in [H][H] (hydrogen) 435; ΔH 928 - 890 = 38 kJ/mol

CO[N+](=O)[O-] (methyl nitrate) + ClCl (chlorine) -> Cl (hydrogen chloride) + O=[N+]([O-])OCCl; broken H-C in CO[N+](=O)[O-] (methyl nitrate) 419, Cl-Cl in ClCl (chlorine) 242; formed H-Cl in Cl (hydrogen chloride) 431, C-Cl in O=[N+]([O-])OCCl 343; ΔH 661 - 774 = -113 kJ/mol